Bond dissociation enthalpy by substituent (calculated, gas phase, 298.15 K, machine-learned potential, ±0.5 kcal/mol)

| substituent | molecule | product | bond dissociation enthalpy (kcal/mol) |
| --- | --- | --- | --- |
| H | CN(C)CNS(C)(=O)=O | CN(C)C[NH] + C[S](=O)=O | 75.7 |
| acetamido | CC(=O)NCS(=O)(=O)NCN(C)C | CC(=O)NC[S](=O)=O + CN(C)C[NH] | 76.8 |
| formyl | CN(C)CNS(=O)(=O)CC=O | CN(C)C[NH] + O=CC[S](=O)=O | 76.6 |
| carboxy | CN(C)CNS(=O)(=O)CC(=O)O | CN(C)C[NH] + O=C(O)C[S](=O)=O | 78.2 |
| methylsulfonyl | CN(C)CNS(=O)(=O)CS(C)(=O)=O | CN(C)C[NH] + CS(=O)(=O)C[S](=O)=O | 82.9 |

| substituent | molecule | product | bond dissociation enthalpy (kcal/mol) |
| --- | --- | --- | --- |
| propynyl | CC#CC(Cl)CO | CC#CC(Cl)C[O] + [H] | 107.5 |
| hydroxy | OCC(O)Cl | [O]CC(O)Cl + [H] | 108.1 |
| carboxymethyl | O=C(O)CC(Cl)CO | [O]CC(Cl)CC(=O)O + [H] | 106.1 |
| methoxymethyl | COCC(Cl)CO | COCC(Cl)C[O] + [H] | 106.9 |
| 2-thienyl | OCC(Cl)c1cccs1 | [O]CC(Cl)c1cccs1 + [H] | 107.5 |